Calculated reaction enthalpies from bond strengths (isolated molecules, 298.15 K, bond dissociation enthalpies in kcal/mol, ±0.5 kcal/mol)

C=C(O)CC1CCC1 + O (water) → OCC1CCC1 (hydroxymethylcyclobutane) + C=CO (vinyl alcohol)
Broken: C-C in C=C(O)CC1CCC1 101.2, O-H in O (water) 118.6
Formed: C-O in OCC1CCC1 (hydroxymethylcyclobutane) 93.1, C-H in C=CO (vinyl alcohol) 109.4
ΔH = 219.8 - 202.5 = 17.3 kcal/mol

C=C(O)CC1CO1 + F (hydrogen fluoride) → FCC1CO1 (fluoromethyloxirane) + C=CO (vinyl alcohol)
Broken: C-C in C=C(O)CC1CO1 101.1, F-H in F (hydrogen fluoride) 136.3
Formed: C-F in FCC1CO1 (fluoromethyloxirane) 108.6, C-H in C=CO (vinyl alcohol) 109.4
ΔH = 237.4 - 218.0 = 19.4 kcal/mol

C=C(O)CCCO + OO (hydrogen peroxide) → C=C(O)CO + OCCO (ethylene glycol)
Broken: C-C in C=C(O)CCCO 78.8, O-O in OO (hydrogen peroxide) 50.1
Formed: C-O in C=C(O)CO 82.0, C-O in OCCO (ethylene glycol) 95.7
ΔH = 128.9 - 177.7 = -48.8 kcal/mol

C=C(O)CCCl + C (methane) → C=C(C)CCCl + O (water)
Broken: C-O in C=C(O)CCCl 110.0, C-H in C (methane) 104.7
Formed: C-C in C=C(C)CCCl 99.5, O-H in O (water) 118.6
ΔH = 214.7 - 218.1 = -3.4 kcal/mol